Proton affinities (computed, isolated molecules, 298.15 K, ±2 kJ/mol)

CCC(C(=O)NCCN)C(=O)OC

ion formed	atom	proton affinity (kJ/mol)
CCC(C(=O)NCC[NH3+])C(=O)OC	N	991.5
CCC(C(=O)OC)C(=[OH+])NCCN	O	961.3

C=COCC(=C)C

ion formed	atom	proton affinity (kJ/mol)
C=C[OH+]CC(=C)C	O	788.0

COC(=O)COC(=O)c1ccccc1

ion formed	atom	proton affinity (kJ/mol)
COC(=O)COC(=[OH+])c1ccccc1	O	876.4
COC(=O)C[OH+]C(=O)c1ccccc1	O	796.6

CC(=O)OCc1cccc(Oc2ccccc2)c1

ion formed	atom	proton affinity (kJ/mol)
CC(=[OH+])OCc1cccc(Oc2ccccc2)c1	O	858.4
CC(=O)OCc1cccc([OH+]c2ccccc2)c1	O	797.4
CC(=O)[OH+]Cc1cccc(Oc2ccccc2)c1	O	778.5

CC(=O)NC(CS)N=O

ion formed	atom	proton affinity (kJ/mol)
CC(=[OH+])NC(CS)N=O	O	871.6

CS(=O)(=O)c1nc(C#N)cs1

ion formed	atom	proton affinity (kJ/mol)
CS(=O)(=O)c1[nH+]c(C#N)cs1	N	822.7
CS(=O)(=O)c1nc(C#[NH+])cs1	N	775.0
CS(=O)(=[OH+])c1nc(C#N)cs1	O	771.5

O=Cc1cc([N+](=O)[O-])cc(S)n1

ion formed	atom	proton affinity (kJ/mol)
O=Cc1cc([N+](=O)[O-])cc(S)[nH+]1	N	862.6
O=[N+]([O-])c1cc(S)nc(C=[OH+])c1	O	800.8
O=Cc1cc([N+](=O)[O-])cc([SH2+])n1	S	720.2

NC1C=CCOO1

ion formed	atom	proton affinity (kJ/mol)
[NH3+]C1C=CCOO1	N	894.1

COc1c(F)nc([N+](=O)[O-])nc1CF

ion formed	atom	proton affinity (kJ/mol)
COc1c(F)nc([N+](=O)[O-])[nH+]c1CF	N	858.3
COc1c(CF)nc([N+](=O)[O-])[nH+]c1F	N	813.8
C[OH+]c1c(F)nc([N+](=O)[O-])nc1CF	O	722.4

CC(=O)Oc1ccc(C#N)[nH]1

ion formed	atom	proton affinity (kJ/mol)
CC(=O)Oc1ccc(C#[NH+])[nH]1	N	847.6
CC(=[OH+])Oc1ccc(C#N)[nH]1	O	777.5

CCN(C=O)CC=O

ion formed	atom	proton affinity (kJ/mol)
CCN(C=[OH+])CC=O	O	885.6

O=[N+]([O-])NC(=S)NC1CO1

ion formed	atom	proton affinity (kJ/mol)
O=[N+]([O-])NC(=[SH+])NC1CO1	S	845.5